# Computed electron affinities of radicals (isolated molecules, 298.15 K, ±0.7 kcal/mol)

radical: anion | electron affinity (kcal/mol)
COCCOc1c([NH])ncnc1CNC(=O)NC1(N)CCC1: COCCOc1c([NH-])ncnc1CNC(=O)NC1(N)CCC1 | 67.5
COCCOc1c(N)ncnc1C[N]C(=O)NC1(N)CCC1: COCCOc1c(N)ncnc1C[N-]C(=O)NC1(N)CCC1 | 65.1
COCCOc1c(N)ncnc1CNC(=O)[N]C1(N)CCC1: COCCOc1c(N)ncnc1CNC(=O)[N-]C1(N)CCC1 | 67.2
COCCOc1c(N)ncnc1CNC(=O)NC1([NH])CCC1: COCCOc1c(N)ncnc1CNC(=O)NC1([NH-])CCC1 | 36.1
COCCOc1cnc2cc(C([O])P(C)C)c(C)cc2n1: COCCOc1cnc2cc(C([O-])P(C)C)c(C)cc2n1 | 55.6
COCN(CC#CSC(F)(F)F)C1SCC1(OC)S([NH])(=O)=O: COCN(CC#CSC(F)(F)F)C1SCC1(OC)S([NH-])(=O)=O | 87.7
COCN(CC1CCCC1P(C)C)c1nscc1[N]C(C)=O: COCN(CC1CCCC1P(C)C)c1nscc1[N-]C(C)=O | 66.9
[CH2]C(=O)Nc1csnc1N(COC)CC1CCCC1P(C)C: [CH2-]C(=O)Nc1csnc1N(COC)CC1CCCC1P(C)C | 46.5